## Reaction enthalpies from bond strengths, computed (isolated molecules, 298.15 K, bond dissociation enthalpies in kJ/mol, machine-learned potential, ±2 kJ/mol)

C#CC(N)C(=O)OCC(C)C + chloromethane (CCl) -> methane (C) + C#CC(N)C(=O)OCC(C)CCl; broken H-C in C#CC(N)C(=O)OCC(C)C 426.5, C-Cl in chloromethane (CCl) 349.7; formed H-C in methane (C) 438.0, C-Cl in C#CC(N)C(=O)OCC(C)CCl 355.3; ΔH 776.2 - 793.3 = -17.1 kJ/mol